**Conformers, computed (gas phase, atoms numbered as in the SMILES, hydrogens last, machine-learned potential, ±0.1 kcal/mol)**

CC/C(=N\CC(N)=O)OC

conformer: shape | ΔE (kcal/mol)
1: C1-C2-C3-N4 -94°; C3-N4-C5-C6 173°; N4-C5-C6-N7 3°; C5-C6-N7-H18 -180°; C2-C3-O9-C10 -177° | 0.00
2: C1-C2-C3-N4 94°; C3-N4-C5-C6 180°; N4-C5-C6-N7 0°; C5-C6-N7-H18 0°; C2-C3-O9-C10 177° | 0.03
3: C1-C2-C3-N4 180°; C3-N4-C5-C6 -180°; N4-C5-C6-N7 0°; C5-C6-N7-H18 0°; C2-C3-O9-C10 -180° | 0.45

NC(=O)C[C@@H](C=O)c1ccc(F)cc1

1: H15-N1-C2-O3 -3°; N1-C2-C4-C5 148°; C2-C4-C5-C6 167°; C4-C5-C6-O7 2°; C4-C5-C8-C9 -78° | 0.00
2: H15-N1-C2-O3 -161°; N1-C2-C4-C5 -143°; C2-C4-C5-C6 66°; C4-C5-C6-O7 9°; C4-C5-C8-C9 -70° | 0.01
3: H15-N1-C2-O3 -158°; N1-C2-C4-C5 -109°; C2-C4-C5-C6 72°; C4-C5-C6-O7 9°; C4-C5-C8-C9 -68° | 0.08
4: H15-N1-C2-O3 1°; N1-C2-C4-C5 78°; C2-C4-C5-C6 -78°; C4-C5-C6-O7 0°; C4-C5-C8-C9 100°; hydrogen bond N1-H···O7 2.10 Å | 1.08